**Computed acidities (isolated molecules, 298.15 K, ±0.5 kcal/mol)**

C#CCCOC(=S)Cc1ccc(OC)cc1:

ion formed	atom	deprotonation enthalpy (kcal/mol)
[C-]#CCCOC(=S)Cc1ccc(OC)cc1	C	370.9

C#CCCOC(C)=S:

ion formed	atom	deprotonation enthalpy (kcal/mol)
[C-]#CCCOC(C)=S	C	374.1

C#CCOC(=S)CCC:

ion formed	atom	deprotonation enthalpy (kcal/mol)
[C-]#CCOC(=S)CCC	C	368.2

C#CCOC(=S)CCCl:

ion formed	atom	deprotonation enthalpy (kcal/mol)
[C-]#CCOC(=S)CCCl	C	365.2